Computed conformers (isolated molecules, atoms numbered as in the SMILES, hydrogens last, from a machine-learned potential, ±0.4 kJ/mol)

C=CCC=C=CCc1ccc(F)cc1

conformer,shape,energy above the lowest (kJ/mol)
1,C1-C2-C3-C4 -8°; C2-C3-C4-C5 108°; C5-C6-C7-C8 101°; C6-C7-C8-C9 -70°,0.0
2,C1-C2-C3-C4 116°; C2-C3-C4-C5 118°; C5-C6-C7-C8 118°; C6-C7-C8-C9 114°,0.5
3,C1-C2-C3-C4 118°; C2-C3-C4-C5 115°; C5-C6-C7-C8 121°; C6-C7-C8-C9 119°,0.9
4,C1-C2-C3-C4 118°; C2-C3-C4-C5 118°; C5-C6-C7-C8 -116°; C6-C7-C8-C9 -100°,1.2
5,C1-C2-C3-C4 10°; C2-C3-C4-C5 -114°; C5-C6-C7-C8 116°; C6-C7-C8-C9 103°,1.4

C=CCC=C=CCc1ccco1

conformer,shape,energy above the lowest (kJ/mol)
1,C1-C2-C3-C4 118°; C2-C3-C4-C5 116°; C5-C6-C7-C8 121°; C6-C7-C8-C9 -114°,0.0
2,C1-C2-C3-C4 -9°; C2-C3-C4-C5 114°; C5-C6-C7-C8 121°; C6-C7-C8-C9 -112°,0.1
3,C1-C2-C3-C4 -117°; C2-C3-C4-C5 -115°; C5-C6-C7-C8 122°; C6-C7-C8-C9 -111°,0.3
4,C1-C2-C3-C4 10°; C2-C3-C4-C5 -117°; C5-C6-C7-C8 -121°; C6-C7-C8-C9 112°,0.9
5,C1-C2-C3-C4 121°; C2-C3-C4-C5 -118°; C5-C6-C7-C8 116°; C6-C7-C8-C9 -14°,1.1